# Geometry, computed (isolated molecules, Å, at the energy minimum)

26
C9H16S
C 0.6334 0.8421 1.0870
H 1.8819 -2.6872 -0.8572
S -1.5671 2.0136 -1.1256
H 0.8341 0.5744 -1.7996
H 1.3785 0.9345 1.8803
C -1.8059 1.5071 0.5964
H -2.0972 -0.2523 -1.6761
C 0.2546 -1.1316 -0.6133
H -0.3142 2.7227 1.5348
H -0.4700 -1.9473 -0.6821
C 0.3090 -0.6336 0.8727
C 1.6771 -1.7058 -0.4341
H -0.5747 -0.8935 1.4587
H -1.4640 0.6864 -3.0160
H 0.2702 -0.8166 -2.6932
H -0.8825 1.3745 2.5046
H -2.6190 2.1231 0.9789
H 1.1814 -2.5423 1.5316
C 0.0730 -0.2083 -1.8040
C -0.5849 1.6661 1.4923
H 2.4241 -1.0012 -0.8025
H -2.1636 0.4767 0.5869
C -1.3004 0.4349 -1.9679
C 1.5005 -1.5989 1.0917
H 1.0856 1.2707 0.1909
H 2.3400 -1.2084 1.6650
SMILES: C1CSCC[C@H]2CC[C@H]2C1

22
C7H11F3O
H -0.8278 2.1952 -0.2324
C -1.2554 0.0637 -0.5823
C 2.8540 -0.8388 -0.3792
H 0.2746 1.3955 -1.3405
C 0.6354 0.8795 0.7297
H 0.1804 1.1311 1.6892
H -1.2718 -0.2833 -1.6132
O 1.4675 -1.0539 -0.5143
C 0.7213 -0.6400 0.6193
F -2.7886 0.9352 0.9914
H -1.2698 -1.0308 1.2970
H 1.6036 1.3737 0.6838
F -3.1593 1.3577 -1.0880
F -3.4924 -0.6269 -0.3163
C -0.2943 1.2666 -0.4233
C -0.7209 -1.0372 0.3554
C -2.6733 0.4321 -0.2495
H 3.1072 0.2239 -0.3829
H 3.3341 -1.3159 -1.2284
H -0.7907 -2.0306 -0.0784
H 1.1341 -1.1104 1.5178
H 3.2320 -1.2863 0.5451
SMILES: CO[C@H]1CC[C@H](C(F)(F)F)C1

48
C16H30OS
H -3.6095 1.3460 3.4692
C -2.2600 0.8525 0.3158
C -2.2904 -0.6515 2.3176
O -2.4340 3.5731 2.7367
H -2.2208 1.8897 -0.0255
H 1.6692 -0.5810 0.5292
C -2.3201 0.7983 1.8427
C 2.1035 -0.1602 -1.5467
C -3.5558 1.5077 2.3898
H 4.1397 -0.2444 0.4033
H 1.0755 -2.8710 -2.4459
H -3.6029 3.2081 1.0615
H -3.1878 0.4226 -0.0791
C 0.2233 0.9117 -0.0429
H 5.3050 -1.1246 -0.5774
C 1.6087 0.2668 -0.1510
H -1.2488 0.0531 -1.3638
H -2.2673 -0.6813 3.4089
H 4.7625 -2.1136 -2.6774
S 0.1423 -2.5081 -0.3817
H 3.1500 -2.0956 -3.3758
H -0.1642 -0.9776 2.1119
H -0.5305 -2.2157 -2.6690
C 3.8625 -1.5103 -2.7966
H -2.4572 4.5202 2.5954
H -1.4445 1.3061 2.2533
H -2.0874 -1.7458 -0.1105
H 2.9866 -1.9998 -0.9032
H -3.2154 -1.1498 2.0057
C 3.3166 -1.0995 -1.4318
H 1.4155 -0.7993 -3.4760
C -1.0628 0.0964 -0.2912
C 1.0091 -0.7120 -2.4653
H 0.1638 1.3352 0.9616
C 0.4023 -2.0756 -2.1205
H 0.1787 1.7732 -0.7183
C 4.4409 -0.4614 -0.6192
H 0.2227 0.0353 -2.5418
H -4.4984 3.4227 2.5705
H -4.4556 1.0629 1.9534
H -1.1179 -2.4521 2.0723
H 2.4592 0.7506 -2.0480
H 2.3134 1.0111 0.2269
C -3.5894 2.9991 2.1348
C -1.0987 -1.4106 1.7452
C -1.1228 -1.3475 0.2207
H 4.7613 0.4745 -1.0838
H 4.1300 -0.6286 -3.3839
SMILES: CC(C)[C@H]1CCS[C@H]2CC[C@H](CCO)C[C@H]2CC1

48
C16H30OS
H 2.5635 2.0328 -4.8090
C 1.0588 -1.2237 1.3067
H 1.0483 3.1349 -0.3067
C -1.0550 -2.2200 0.4733
C 2.2531 1.4183 -3.9634
C -0.1201 -1.0077 0.3501
C 1.6250 1.4323 -1.5078
H -1.8849 -2.0985 -0.2255
C -1.5786 -2.4521 1.8931
H 1.3861 0.8384 -4.2839
H 1.5736 -2.1368 0.9863
H 1.1134 3.8856 -3.9608
H -0.6868 -0.1352 0.6889
O -4.7152 -0.2943 2.0394
H 3.0590 0.7193 -3.7376
C 1.7424 2.2912 -0.2496
S 2.3926 0.0137 1.2253
C 0.2922 0.6738 -1.6243
H 0.0982 -0.4948 3.0825
C -2.5465 -1.3653 2.3675
C 0.2714 -0.7803 -1.1177
H -3.5828 -0.9356 0.5193
H -0.1025 2.7657 -3.3623
H -2.0678 -0.3853 2.3916
H 1.2401 -1.2470 -1.3161
H -4.2913 -2.2447 1.4615
H 2.4194 0.6832 -1.4533
H 0.4262 1.3634 1.2041
C 0.5747 -1.4183 2.7423
H 1.4353 -1.5798 3.3911
H -2.8343 -1.5940 3.3995
H 0.1488 -3.5122 2.6005
C 1.4845 1.5771 1.0740
H 1.7804 2.2179 1.9031
H 0.6057 3.9622 -2.2780
H -4.9212 -0.5276 2.9464
H 2.7488 2.7177 -0.2264
C 0.8222 3.2819 -3.1009
C 1.9279 2.2889 -2.7540
C -0.3927 -2.5942 2.8468
H 0.0196 0.6366 -2.6799
H -0.7453 -2.7003 3.8751
H 2.8293 2.8646 -2.5179
H -0.4562 -1.3198 -1.7287
H -2.1313 -3.3974 1.8940
C -3.8096 -1.2630 1.5321
H -0.5087 -3.1119 0.1480
H -0.5096 1.2403 -1.1386
SMILES: CC(C)[C@H]1CCS[C@H]2CC[C@@H](CCO)C[C@@H]2CC1